## Calculated electron affinities of radicals (gas phase, 298.15 K, ±1.9 kJ/mol)

radical,anion,electron affinity (kJ/mol)
CN(C)CNCC[NH],CN(C)CNCC[NH-],97
CN(C)C[N]CCN,CN(C)C[N-]CCN,110